Calculated heats of reaction (gas phase, 298.15 K, from a machine-learned potential, ±0.6 kcal/mol)

{"reaction": "CCC1CCC(Cl)C1 + water (O) = CCC1CCC(O)C1 + hydrogen chloride (Cl)", "heat_of_reaction_kcal_per_mol": 5.8, "delta_g_kcal_per_mol": 6.0}
{"reaction": "CCC1CCC(Cl)C1 = CCC1CC=CC1 + hydrogen chloride (Cl)", "heat_of_reaction_kcal_per_mol": 14.6, "delta_g_kcal_per_mol": 3.8}
{"reaction": "C=CC=CCOC=C + methane (C) = propene (C=CC) + C=CCOC=C", "heat_of_reaction_kcal_per_mol": 8.5, "delta_g_kcal_per_mol": 6.7}
{"reaction": "C=CC=CCOC=C + ethylene (C=C) = C=COCC1C=CCCC1", "heat_of_reaction_kcal_per_mol": -40.7, "delta_g_kcal_per_mol": -26.4}
{"reaction": "C#CC=CC(C=O)SC + hydrogen ([H][H]) = C=CC=CC(C=O)SC", "heat_of_reaction_kcal_per_mol": -42.1, "delta_g_kcal_per_mol": -33.7}
{"reaction": "C#CC=CC(C=O)SC + water (O) = C#CC=CC(SC)C(O)O", "heat_of_reaction_kcal_per_mol": -8.0, "delta_g_kcal_per_mol": 3.4}
{"reaction": "CC(=O)c1cc(F)no1 + hydroxylamine (NO) = CC(=NO)c1cc(F)no1 + water (O)", "heat_of_reaction_kcal_per_mol": -12.4, "delta_g_kcal_per_mol": -10.3}
{"reaction": "CC(=O)c1cc(F)no1 + methane (C) = acetaldehyde (CC=O) + Cc1cc(F)no1", "heat_of_reaction_kcal_per_mol": 5.3, "delta_g_kcal_per_mol": 3.1}
{"reaction": "ON=CC1CC(F)CN1 + hydrogen ([H][H]) = ONCC1CC(F)CN1", "heat_of_reaction_kcal_per_mol": -16.5, "delta_g_kcal_per_mol": -7.8}
{"reaction": "ON=CC1CC(F)CN1 + chlorine (ClCl) = ON=CC1NCC(F)C1Cl + hydrogen chloride (Cl)", "heat_of_reaction_kcal_per_mol": -27.9, "delta_g_kcal_per_mol": -27.7}
{"reaction": "CC#CS(C)=O + methane (C) = methylsulfinylacetylene (C#CS(C)=O) + ethane (CC)", "heat_of_reaction_kcal_per_mol": 8.9, "delta_g_kcal_per_mol": 9.2}
{"reaction": "CC#CS(C)=O + chlorine (ClCl) = CS(=O)C#CCCl + hydrogen chloride (Cl)", "heat_of_reaction_kcal_per_mol": -22.6, "delta_g_kcal_per_mol": -21.8}